# Reaction enthalpies from bond strengths (computed, isolated molecules, 298.15 K, bond dissociation enthalpies in kJ/mol, from a machine-learned potential, ±2 kJ/mol)

O=C(O)CC#CCO + methane, C → methanol, CO + O=CCC#CCO: ΔH 134.4 kJ/mol
  broken: O-C in O=C(O)CC#CCO 456.6, C-H in methane, C 438.0
  formed: O-C in methanol, CO 384.1, C-H in O=CCC#CCO 376.1